# Electron affinities of radicals, computed (isolated molecules, 298.15 K, from a machine-learned potential, ±2 kJ/mol)

radical	anion	electron affinity (kJ/mol)
[CH2]C(=O)c1ccncc1C#N	[CH2-]C(=O)c1ccncc1C#N	259
CSc1cccc([N]CC=O)c1	CSc1cccc([N-]CC=O)c1	212
CSc1cccc(N[CH]C=O)c1	CSc1cccc(N[CH-]C=O)c1	158
COc1cnc([NH])nn1	COc1cnc([NH-])nn1	229
[C]#Cc1cccc(CC(=O)O)c1	[C-]#Cc1cccc(CC(=O)O)c1	331
C#Cc1cccc([CH]C(=O)O)c1	C#Cc1cccc([CH-]C(=O)O)c1	216
C#Cc1cccc(CC([O])=O)c1	C#Cc1cccc(CC(=O)[O-])c1	354
[CH2]C(=O)OC(CS(C)(=O)=O)OC(C)=O	[CH2-]C(=O)OC(CS(C)(=O)=O)OC(C)=O	245
CC(=O)OC([CH]S(C)(=O)=O)OC(C)=O	CC(=O)OC([CH-]S(C)(=O)=O)OC(C)=O	264
[CH2]S(=O)(=O)CC(OC(C)=O)OC(C)=O	[CH2-]S(=O)(=O)CC(OC(C)=O)OC(C)=O	234
CSc1cccc2cc(C([O])=O)[nH]c12	CSc1cccc2cc(C(=O)[O-])[nH]c12	388
CSc1cccc2c1[N]C(C(=O)O)=C2	CSc1cccc2cc(C(=O)O)[n-]c12	322
[CH2]C(=O)c1cccc(C=CCC(=O)O)c1	[CH2-]C(=O)c1cccc(C=CCC(=O)O)c1	208
CC(=O)c1cccc(C=C[CH]C(=O)O)c1	CC(=O)c1cccc(C=C[CH-]C(=O)O)c1	212
CC(=O)c1cccc(C=CCC([O])=O)c1	CC(=O)c1cccc(C=CCC(=O)[O-])c1	381
[CH2]C(=O)Nc1ncccn1	[CH2-]C(=O)Nc1ncccn1	189
CC(=O)[N]c1ncccn1	CC(=O)[N-]c1ncccn1	287